Calculated reaction energies (isolated molecules, 298.15 K, machine-learned potential, ±3 kJ/mol)

{"reaction": "C#CCCOOC(C)=O + [H][H] → C#CCCO + CC(=O)O", "type": "reduction of the peroxide with hydrogen", "delta_h_kj_per_mol": -316}
{"reaction": "C#CCCOOC(C)=O + C → C#CCC + COOC(C)=O", "type": "exchange of groups with methane", "delta_h_kj_per_mol": 21}
{"reaction": "FC(F)(F)OC1C=CCCC1c1ccccc1 + ClCl → FC(F)(F)OC1C=CCCC1c1ccccc1Cl + Cl", "type": "chlorination of the aromatic ring", "delta_h_kj_per_mol": -124}
{"reaction": "FC(F)(F)OC1C=CCCC1c1ccccc1 + ClCl → FC(F)(F)OC1C=CCCC1c1cccc(Cl)c1 + Cl", "type": "chlorination of the aromatic ring", "delta_h_kj_per_mol": -124}
{"reaction": "NC(=S)Nc1ccco1 + O[N+](=O)[O-] → NC(=S)Nc1ccc([N+](=O)[O-])o1 + O", "type": "nitration of the aromatic ring with nitric acid", "delta_h_kj_per_mol": -110}
{"reaction": "NC(=S)Nc1ccco1 + O[N+](=O)[O-] → NC(=S)Nc1cc([N+](=O)[O-])co1 + O", "type": "nitration of the aromatic ring with nitric acid", "delta_h_kj_per_mol": -110}